## Computed electron affinities of radicals (isolated molecules, 298.15 K, ±0.019 eV)

| radical | anion | electron affinity (eV) |
| --- | --- | --- |
| C=C(O)[CH]C(=O)O | C=C(O)[CH-]C(=O)O | 2.087 |
| C=C(O)CC([O])=O | C=C(O)CC(=O)[O-] | 4.195 |